Tautomers, calculated (isolated molecules, 298.15 K, from a machine-learned potential, ±0.03 eV):

tautomer A,tautomer B,ΔH (A to B) (eV),ΔG (A to B) (eV)
C=C(O)c1cc(Cc2ccccc2)oc1[N+](=O)[O-],CC(=O)c1cc(Cc2ccccc2)oc1[N+](=O)[O-],-0.312,-0.349